**Bond dissociation enthalpy by substituent, calculated (isolated molecules, 298.15 K, machine-learned potential, ±2 kJ/mol)**

| substituent | molecule | product | bond dissociation enthalpy (kJ/mol) |
| --- | --- | --- | --- |
| acetamido | CC(=O)NCN(C)C(=O)CBr | CC(=O)NCN(C)C(=O)[CH]Br + [H] | 396.2 |
| trifluoromethyl | CN(CC(F)(F)F)C(=O)CBr | CN(CC(F)(F)F)C(=O)[CH]Br + [H] | 398.1 |
| cyano | CN(CC#N)C(=O)CBr | CN(CC#N)C(=O)[CH]Br + [H] | 398.2 |
| carbamoyl | CN(CC(N)=O)C(=O)CBr | CN(CC(N)=O)C(=O)[CH]Br + [H] | 398.5 |
| cyclopropyl | CN(CC1CC1)C(=O)CBr | CN(CC1CC1)C(=O)[CH]Br + [H] | 398.8 |
| methoxycarbonyl | COC(=O)CN(C)C(=O)CBr | COC(=O)CN(C)C(=O)[CH]Br + [H] | 399.1 |
| H | CN(C)C(=O)CBr | CN(C)C(=O)[CH]Br + [H] | 399.9 |
| methoxy | COCN(C)C(=O)CBr | COCN(C)C(=O)[CH]Br + [H] | 402.8 |